Geometry and vibrations (computed, isolated molecules, Å, at the energy minimum)

COc1ccc(/C=C/C=C\C=C/O)cc1, C13H14O2:

29
COc1ccc(/C=C/C=C\C=C/O)cc1 C13H14O2
C -3.501 0.998 4.179
O -2.560 0.042 3.733
C -1.946 0.293 2.547
C -1.008 -0.659 2.135
C -0.331 -0.499 0.944
C -0.566 0.614 0.119
C 0.115 0.815 -1.156
C 0.876 -0.086 -1.807
C 1.506 0.195 -3.080
C 2.360 -0.628 -3.728
C 2.904 -1.888 -3.221
C 3.467 -2.059 -2.015
O 3.609 -1.124 -1.047
C -1.493 1.558 0.556
C -2.187 1.410 1.755
H -3.874 0.631 5.129
H -4.329 1.093 3.475
H -3.033 1.973 4.323
H -0.825 -1.512 2.772
H 0.403 -1.239 0.656
H -0.027 1.790 -1.614
H 1.019 -1.077 -1.394
H 1.234 1.129 -3.558
H 2.681 -0.335 -4.721
H 2.955 -2.731 -3.896
H 3.900 -3.003 -1.720
H 3.236 -0.292 -1.362
H -1.685 2.429 -0.057
H -2.900 2.164 2.051

Harmonic vibrations (cm^-1): 21, 40, 54, 80, 106, 136, 187, 205, 219, 263, 268, 283, 330, 383, 414, 430, 468, 494, 535, 540, 578, 628, 648, 726, 742, 768, 786, 819, 836, 843, 868, 884, 941, 948, 955, 973, 979, 1013, 1028, 1082, 1084, 1123, 1133, 1183, 1196, 1214, 1221, 1238, 1254, 1280, 1305, 1329, 1341, 1350, 1368, 1418, 1452, 1469, 1480, 1507, 1518, 1552, 1617, 1635, 1659, 1673, 1688, 3023, 3092, 3136, 3145, 3159, 3164, 3171, 3174, 3186, 3189, 3208, 3218, 3222, 3757
Zero-point energy: 149.6 kcal/mol
Entropy at 298.15 K (vibrations below 60 cm^-1 counted as 60): 503.4 J/(mol K)
Rotational constants (GHz): 1.722, 0.218, 0.199

COc1ccc(/C=C/C=C/C=C\S(C)(=O)=O)cc1, C14H16O3S:

34
COc1ccc(/C=C/C=C/C=C\S(C)(=O)=O)cc1 C14H16O3S
C -3.130 -3.553 5.275
O -3.324 -3.219 3.913
C -2.389 -2.425 3.335
C -1.267 -1.924 3.986
C -0.375 -1.118 3.281
C -0.572 -0.795 1.940
C 0.399 0.056 1.264
C 0.355 0.479 -0.016
C 1.370 1.328 -0.584
C 1.352 1.773 -1.860
C 2.403 2.625 -2.360
C 2.558 3.132 -3.598
S 1.481 2.871 -4.957
C 2.114 1.397 -5.701
O 0.156 2.578 -4.492
O 1.701 3.951 -5.872
C -1.714 -1.315 1.306
C -2.605 -2.115 1.988
H -3.967 -4.186 5.549
H -2.197 -4.100 5.416
H -3.128 -2.660 5.902
H -1.074 -2.147 5.023
H 0.497 -0.731 3.793
H 1.239 0.377 1.873
H -0.462 0.193 -0.667
H 2.188 1.622 0.067
H 0.537 1.509 -2.520
H 3.171 2.887 -1.640
H 3.400 3.761 -3.850
H 2.027 0.578 -4.992
H 3.148 1.561 -5.991
H 1.497 1.215 -6.578
H -1.905 -1.091 0.266
H -3.483 -2.516 1.501

Harmonic vibrations (cm^-1): 13, 21, 32, 42, 73, 101, 107, 155, 175, 192, 205, 228, 237, 257, 268, 294, 324, 352, 371, 392, 420, 438, 467, 488, 525, 526, 545, 582, 646, 659, 714, 732, 745, 781, 815, 818, 836, 863, 866, 905, 947, 960, 974, 975, 978, 990, 1027, 1033, 1081, 1097, 1130, 1172, 1178, 1183, 1196, 1214, 1214, 1243, 1263, 1291, 1320, 1328, 1331, 1343, 1350, 1361, 1374, 1409, 1456, 1459, 1462, 1480, 1507, 1517, 1552, 1604, 1624, 1648, 1664, 1672, 3023, 3057, 3093, 3135, 3137, 3140, 3161, 3163, 3165, 3173, 3175, 3191, 3203, 3205, 3209, 3222
Zero-point energy: 170.5 kcal/mol
Entropy at 298.15 K (vibrations below 60 cm^-1 counted as 60): 577.6 J/(mol K)
Rotational constants (GHz): 1.460, 0.087, 0.084

COc1ccc(/C=C/C=C\C=C/S(C)(=O)=O)cc1, C14H16O3S:

34
COc1ccc(/C=C/C=C\C=C/S(C)(=O)=O)cc1 C14H16O3S
C 1.896 0.528 6.703
O 1.086 -0.251 5.844
C 1.006 0.142 4.549
C 0.177 -0.633 3.730
C 0.025 -0.317 2.396
C 0.694 0.781 1.828
C 0.568 1.154 0.425
C -0.134 0.508 -0.528
C -0.179 0.985 -1.888
C -0.832 0.426 -2.936
C -1.613 -0.787 -2.845
C -2.211 -1.450 -3.851
S -2.167 -0.988 -5.545
C -0.568 -1.526 -6.076
O -3.147 -1.792 -6.215
O -2.199 0.441 -5.668
C 1.512 1.540 2.662
C 1.678 1.235 4.012
H 1.819 0.071 7.683
H 2.938 0.520 6.377
H 1.539 1.558 6.752
H -0.338 -1.475 4.168
H -0.626 -0.930 1.789
H 1.108 2.050 0.132
H -0.676 -0.393 -0.274
H 0.375 1.898 -2.080
H -0.785 0.917 -3.897
H -1.731 -1.226 -1.861
H -2.771 -2.359 -3.682
H 0.190 -0.994 -5.507
H -0.489 -2.599 -5.935
H -0.503 -1.273 -7.133
H 2.037 2.392 2.251
H 2.322 1.850 4.619

Harmonic vibrations (cm^-1): 14, 24, 32, 39, 69, 106, 112, 142, 144, 186, 217, 221, 249, 259, 264, 299, 333, 343, 387, 394, 420, 453, 469, 480, 524, 552, 563, 582, 649, 696, 711, 733, 740, 788, 814, 817, 826, 843, 869, 880, 947, 966, 974, 975, 976, 991, 1019, 1026, 1028, 1081, 1130, 1149, 1172, 1183, 1196, 1214, 1221, 1242, 1276, 1283, 1308, 1333, 1343, 1350, 1354, 1374, 1381, 1450, 1458, 1461, 1467, 1480, 1507, 1517, 1552, 1594, 1622, 1647, 1661, 1668, 3025, 3057, 3095, 3137, 3154, 3162, 3163, 3164, 3173, 3176, 3182, 3192, 3206, 3209, 3211, 3222
Zero-point energy: 170.6 kcal/mol
Entropy at 298.15 K (vibrations below 60 cm^-1 counted as 60): 577.6 J/(mol K)
Rotational constants (GHz): 1.647, 0.088, 0.085

COc1ccc(/C=C/C=C\C=C\S(C)(=O)=O)cc1, C14H16O3S:

34
COc1ccc(/C=C/C=C\C=C\S(C)(=O)=O)cc1 C14H16O3S
C -4.498 -4.344 -2.636
O -3.705 -4.006 -1.514
C -2.863 -2.953 -1.651
C -2.083 -2.649 -0.528
C -1.192 -1.598 -0.564
C -1.045 -0.809 -1.717
C -0.115 0.309 -1.806
C 0.660 0.797 -0.817
C 1.557 1.907 -1.031
C 2.366 2.480 -0.109
C 2.449 2.073 1.274
C 3.274 2.640 2.167
S 3.343 2.029 3.804
C 2.664 3.346 4.766
O 4.723 1.897 4.170
O 2.454 0.908 3.909
C -1.829 -1.130 -2.824
C -2.736 -2.188 -2.805
H -5.093 -5.199 -2.335
H -3.875 -4.616 -3.490
H -5.157 -3.521 -2.914
H -2.194 -3.259 0.356
H -0.597 -1.392 0.315
H -0.054 0.789 -2.779
H 0.620 0.350 0.168
H 1.578 2.309 -2.038
H 2.999 3.302 -0.417
H 1.825 1.263 1.629
H 3.965 3.439 1.934
H 3.264 4.240 4.619
H 1.631 3.507 4.471
H 2.723 3.020 5.802
H -1.733 -0.540 -3.726
H -3.323 -2.399 -3.685

Harmonic vibrations (cm^-1): 19, 26, 27, 49, 89, 92, 114, 144, 170, 176, 209, 215, 244, 259, 264, 300, 321, 334, 363, 388, 420, 447, 471, 475, 515, 536, 546, 582, 642, 657, 727, 754, 774, 786, 818, 828, 841, 852, 870, 880, 947, 963, 974, 978, 982, 1000, 1019, 1027, 1049, 1081, 1132, 1165, 1173, 1183, 1196, 1213, 1216, 1241, 1269, 1281, 1303, 1320, 1339, 1350, 1353, 1355, 1374, 1443, 1460, 1461, 1463, 1480, 1507, 1517, 1552, 1605, 1624, 1654, 1665, 1671, 3024, 3060, 3093, 3137, 3152, 3161, 3164, 3175, 3176, 3177, 3178, 3188, 3190, 3195, 3210, 3222
Zero-point energy: 170.6 kcal/mol
Entropy at 298.15 K (vibrations below 60 cm^-1 counted as 60): 579.1 J/(mol K)
Rotational constants (GHz): 0.891, 0.102, 0.094

COc1ccc(/C=C/C=C/C=C/S)cc1, C13H14OS:

29
COc1ccc(/C=C/C=C/C=C/S)cc1 C13H14OS
C 3.936 3.618 -2.986
O 3.641 3.302 -1.639
C 2.661 2.387 -1.424
C 1.945 1.743 -2.426
C 0.958 0.823 -2.076
C 0.662 0.525 -0.747
C -0.388 -0.445 -0.452
C -0.847 -0.796 0.766
C -1.897 -1.763 0.963
C -2.373 -2.119 2.176
C -3.432 -3.078 2.370
C -3.898 -3.418 3.584
S -5.180 -4.548 3.944
C 1.403 1.186 0.246
C 2.383 2.099 -0.083
H 3.063 4.033 -3.492
H 4.287 2.740 -3.529
H 4.723 4.363 -2.952
H 2.137 1.942 -3.469
H 0.405 0.324 -2.862
H -0.842 -0.917 -1.318
H -0.430 -0.343 1.659
H -2.322 -2.222 0.076
H -1.948 -1.661 3.064
H -3.862 -3.532 1.483
H -3.476 -2.975 4.478
H -5.477 -4.856 2.677
H 1.213 0.982 1.290
H 2.955 2.606 0.681

Harmonic vibrations (cm^-1): 21, 37, 46, 74, 107, 116, 158, 180, 188, 235, 238, 264, 287, 291, 344, 402, 404, 416, 430, 492, 531, 549, 596, 650, 728, 775, 788, 803, 817, 834, 857, 864, 890, 927, 947, 963, 968, 976, 1015, 1028, 1082, 1129, 1163, 1172, 1183, 1196, 1214, 1216, 1245, 1272, 1292, 1311, 1324, 1329, 1336, 1342, 1378, 1454, 1480, 1506, 1517, 1552, 1610, 1625, 1653, 1665, 1674, 2704, 3022, 3091, 3136, 3139, 3141, 3149, 3155, 3159, 3173, 3174, 3188, 3207, 3220
Zero-point energy: 145.5 kcal/mol
Entropy at 298.15 K (vibrations below 60 cm^-1 counted as 60): 524.4 J/(mol K)
Rotational constants (GHz): 3.833, 0.108, 0.105

COc1ccc(/C=C/C=C\C=C\S)cc1, C13H14OS:

29
COc1ccc(/C=C/C=C\C=C\S)cc1 C13H14OS
C 4.948 1.761 2.501
O 4.342 0.629 1.909
C 3.058 0.771 1.491
C 2.482 -0.360 0.902
C 1.184 -0.319 0.438
C 0.410 0.850 0.538
C -0.960 0.949 0.047
C -1.656 0.000 -0.610
C -3.011 0.210 -1.061
C -3.782 -0.683 -1.725
C -3.398 -2.024 -2.103
C -4.227 -2.847 -2.766
S -3.903 -4.483 -3.280
C 1.002 1.961 1.136
C 2.311 1.937 1.612
H 5.957 1.459 2.763
H 4.415 2.067 3.403
H 4.988 2.598 1.802
H 3.077 -1.259 0.822
H 0.764 -1.210 -0.009
H -1.451 1.900 0.231
H -1.191 -0.955 -0.817
H -3.439 1.181 -0.843
H -4.784 -0.379 -2.004
H -2.407 -2.376 -1.840
H -5.222 -2.517 -3.042
H -2.661 -4.558 -2.791
H 0.428 2.874 1.231
H 2.726 2.823 2.065

Harmonic vibrations (cm^-1): 13, 36, 55, 93, 102, 112, 153, 163, 207, 214, 260, 261, 274, 286, 370, 395, 420, 425, 473, 474, 538, 581, 633, 652, 726, 764, 776, 818, 818, 830, 839, 868, 874, 936, 948, 958, 972, 977, 1004, 1028, 1053, 1082, 1130, 1174, 1183, 1196, 1214, 1230, 1250, 1278, 1285, 1302, 1318, 1338, 1349, 1352, 1443, 1460, 1480, 1507, 1518, 1552, 1601, 1623, 1651, 1661, 1671, 2704, 3022, 3091, 3137, 3149, 3158, 3161, 3169, 3172, 3175, 3178, 3189, 3208, 3222
Zero-point energy: 145.8 kcal/mol
Entropy at 298.15 K (vibrations below 60 cm^-1 counted as 60): 525.0 J/(mol K)
Rotational constants (GHz): 1.381, 0.140, 0.127